A molecule relaxed and distorted, computed positions (Å). Atoms in the order of the SMILES, hydrogens last

N#CC[C@H](O)[C@@H](O)C=O:

0.397 eV higher:
atom	x (Å)	y (Å)	z (Å)
N1	2.474	1.686	-1.549
C2	1.337	1.527	-1.411
C3	-0.082	1.253	-1.205
C4	-0.304	-0.165	-0.667
O5	-1.679	-0.457	-0.622
C6	0.308	-0.331	0.721
O7	-0.378	0.506	1.615
C8	0.163	-1.690	1.240
O9	-0.313	-2.054	2.226
H10	-0.489	1.977	-0.498
H11	-0.613	1.357	-2.149
H12	0.152	-0.883	-1.351
H13	-2.030	-0.002	0.151
H14	1.375	-0.072	0.677
H15	-0.598	-0.044	2.380
H16	0.634	-2.532	0.510

Relaxed:
atom	x (Å)	y (Å)	z (Å)
N1	2.474	1.686	-1.549
C2	1.337	1.527	-1.411
C3	-0.082	1.253	-1.205
C4	-0.304	-0.165	-0.667
O5	-1.679	-0.457	-0.622
C6	0.308	-0.331	0.721
O7	-0.378	0.506	1.615
C8	0.205	-1.766	1.174
O9	-0.313	-2.054	2.226
H10	-0.489	1.977	-0.498
H11	-0.613	1.357	-2.149
H12	0.152	-0.883	-1.351
H13	-2.030	-0.002	0.151
H14	1.375	-0.072	0.677
H15	-0.598	-0.044	2.380
H16	0.634	-2.532	0.510